Calculated vibrations (isolated molecules, harmonic):

C=Cc1ccc(C(N)=O)cc1N, C9H10N2O:

Frequencies (harmonic, cm-1): 53, 73, 113, 165, 194, 226, 289, 316, 339, 366, 369, 420, 477, 522, 534, 550, 589, 606, 648, 669, 706, 758, 762, 789, 841, 916, 939, 955, 965, 1031, 1052, 1080, 1105, 1135, 1170, 1220, 1292, 1315, 1326, 1346, 1380, 1456, 1468, 1545, 1614, 1626, 1654, 1673, 1678, 1755, 3145, 3152, 3184, 3188, 3201, 3243, 3567, 3602, 3668, 3735
Zero-point energy: 111.2 kcal/mol
Entropy at 298.15 K (vibrations below 60 cm^-1 counted as 60): 434.2 J/(mol K)
Rotational constants (GHz): 2.103, 0.554, 0.444

C=Cc1ccc(C2CC2)c(C)c1, C12H14:

Frequencies (harmonic, cm-1): 29, 61, 94, 139, 162, 202, 212, 222, 318, 372, 425, 451, 472, 516, 545, 578, 673, 690, 738, 757, 802, 830, 855, 896, 909, 920, 933, 956, 972, 1013, 1018, 1052, 1060, 1068, 1082, 1084, 1132, 1141, 1176, 1205, 1209, 1237, 1273, 1303, 1322, 1337, 1404, 1417, 1448, 1462, 1472, 1489, 1498, 1515, 1544, 1609, 1661, 1681, 3036, 3098, 3127, 3141, 3143, 3150, 3152, 3158, 3172, 3175, 3193, 3230, 3244, 3246
Zero-point energy: 140.0 kcal/mol
Entropy at 298.15 K (vibrations below 60 cm^-1 counted as 60): 442.3 J/(mol K)
Rotational constants (GHz): 2.181, 0.551, 0.457

C=Cc1ccc(CC)cc1-c1ccccc1, C16H16:

Frequencies (harmonic, cm-1): 25, 49, 71, 78, 90, 136, 178, 218, 235, 270, 302, 319, 345, 379, 413, 446, 459, 531, 572, 619, 636, 640, 671, 710, 714, 740, 775, 793, 795, 850, 862, 878, 913, 928, 938, 977, 989, 991, 1006, 1017, 1022, 1038, 1051, 1066, 1081, 1092, 1099, 1148, 1173, 1200, 1210, 1228, 1270, 1296, 1301, 1324, 1327, 1332, 1356, 1362, 1412, 1447, 1453, 1479, 1495, 1504, 1513, 1526, 1540, 1605, 1625, 1651, 1658, 1676, 3036, 3043, 3084, 3117, 3118, 3148, 3162, 3168, 3168, 3177, 3182, 3190, 3192, 3198, 3207, 3241
Zero-point energy: 169.5 kcal/mol
Entropy at 298.15 K (vibrations below 60 cm^-1 counted as 60): 501.7 J/(mol K)
Rotational constants (GHz): 0.766, 0.366, 0.271

C=Cc1ccc(S(C)(=O)=O)cc1C(N)=O, C10H11NO3S:

Frequencies (harmonic, cm-1): 31, 51, 60, 103, 120, 121, 180, 208, 216, 248, 276, 309, 324, 331, 361, 370, 426, 434, 484, 526, 538, 569, 593, 641, 653, 659, 733, 762, 779, 807, 865, 877, 942, 945, 976, 978, 995, 1007, 1052, 1088, 1109, 1137, 1169, 1194, 1228, 1301, 1310, 1345, 1352, 1378, 1381, 1428, 1457, 1460, 1462, 1518, 1603, 1626, 1640, 1678, 1756, 3060, 3156, 3166, 3176, 3197, 3198, 3206, 3212, 3249, 3601, 3738
Zero-point energy: 124.6 kcal/mol
Entropy at 298.15 K (vibrations below 60 cm^-1 counted as 60): 508.9 J/(mol K)
Rotational constants (GHz): 0.948, 0.340, 0.271